Calculated conformers (isolated molecules, atoms numbered as in the SMILES, hydrogens last, ±0.4 kJ/mol)

**O=CC[C@@H](Cc1ccncc1)c1cccs1**

| conformer | shape | energy above the lowest (kJ/mol) |
| --- | --- | --- |
| 1 | O1-C2-C3-C4 5°; C2-C3-C4-C5 71°; C3-C4-C5-C6 -172°; C4-C5-C6-C7 -93°; C3-C4-C12-C13 129° | 0.00 |
| 2 | O1-C2-C3-C4 4°; C2-C3-C4-C5 72°; C3-C4-C5-C6 -173°; C4-C5-C6-C7 82°; C3-C4-C12-C13 -54° | 3.05 |
| 3 | O1-C2-C3-C4 -14°; C2-C3-C4-C5 165°; C3-C4-C5-C6 -175°; C4-C5-C6-C7 80°; C3-C4-C12-C13 122° | 4.49 |
| 4 | O1-C2-C3-C4 -117°; C2-C3-C4-C5 64°; C3-C4-C5-C6 65°; C4-C5-C6-C7 -90°; C3-C4-C12-C13 -27° | 5.46 |
| 5 | O1-C2-C3-C4 8°; C2-C3-C4-C5 -58°; C3-C4-C5-C6 -53°; C4-C5-C6-C7 -73°; C3-C4-C12-C13 -78° | 7.18 |

**C[P@@](O/N=C/n1nnnc1OC(F)(F)F)[C@@H](S)B(O)O**

| conformer | shape | energy above the lowest (kJ/mol) |
| --- | --- | --- |
| 1 | C1-P2-O3-N4 64°; P2-O3-N4-C5 173°; N4-C5-N6-N7 29°; N9-C10-O11-C12 4°; C10-O11-C12-F13 179° | 0.00 |
| 2 | C1-P2-O3-N4 55°; P2-O3-N4-C5 176°; N4-C5-N6-N7 -171°; N9-C10-O11-C12 -4°; C10-O11-C12-F13 -178° | 2.56 |
| 3 | C1-P2-O3-N4 171°; P2-O3-N4-C5 -176°; N4-C5-N6-N7 -29°; N9-C10-O11-C12 -5°; C10-O11-C12-F13 -60° | 11.52 |
| 4 | C1-P2-O3-N4 52°; P2-O3-N4-C5 174°; N4-C5-N6-N7 177°; N9-C10-O11-C12 4°; C10-O11-C12-F13 61° | 15.75 |
| 5 | C1-P2-O3-N4 55°; P2-O3-N4-C5 167°; N4-C5-N6-N7 -163°; N9-C10-O11-C12 -14°; C10-O11-C12-F13 -57° | 17.73 |

**C[P@@](O/N=C/n1nnnc1OC(F)(F)F)[C@H](S)B(O)O**

| conformer | shape | energy above the lowest (kJ/mol) |
| --- | --- | --- |
| 1 | C1-P2-O3-N4 56°; P2-O3-N4-C5 177°; N4-C5-N6-N7 18°; N9-C10-O11-C12 4°; C10-O11-C12-F13 60° | 0.00 |
| 2 | C1-P2-O3-N4 51°; P2-O3-N4-C5 -180°; N4-C5-N6-N7 -179°; N9-C10-O11-C12 -1°; C10-O11-C12-F13 180° | 6.13 |
| 3 | C1-P2-O3-N4 -82°; P2-O3-N4-C5 -177°; N4-C5-N6-N7 -175°; N9-C10-O11-C12 -3°; C10-O11-C12-F13 -60° | 19.21 |
| 4 | C1-P2-O3-N4 -83°; P2-O3-N4-C5 -177°; N4-C5-N6-N7 -178°; N9-C10-O11-C12 -2°; C10-O11-C12-F13 62° | 21.61 |
| 5 | C1-P2-O3-N4 -107°; P2-O3-N4-C5 -172°; N4-C5-N6-N7 -175°; N9-C10-O11-C12 1°; C10-O11-C12-F13 62° | 22.12 |

**C[P@@](O/N=C\n1nnnc1OC(F)(F)F)[C@@H](S)B(O)O**

| conformer | shape | energy above the lowest (kJ/mol) |
| --- | --- | --- |
| 1 | C1-P2-O3-N4 -173°; P2-O3-N4-C5 -174°; N4-C5-N6-N7 132°; N9-C10-O11-C12 -23°; C10-O11-C12-F13 69° | 0.00 |
| 2 | C1-P2-O3-N4 -94°; P2-O3-N4-C5 175°; N4-C5-N6-N7 134°; N9-C10-O11-C12 6°; C10-O11-C12-F13 62° | 1.85 |
| 3 | C1-P2-O3-N4 -180°; P2-O3-N4-C5 -167°; N4-C5-N6-N7 3°; N9-C10-O11-C12 -1°; C10-O11-C12-F13 62° | 6.61 |
| 4 | C1-P2-O3-N4 -133°; P2-O3-N4-C5 -146°; N4-C5-N6-N7 121°; N9-C10-O11-C12 -37°; C10-O11-C12-F13 -169° | 7.41 |
| 5 | C1-P2-O3-N4 57°; P2-O3-N4-C5 172°; N4-C5-N6-N7 17°; N9-C10-O11-C12 1°; C10-O11-C12-F13 179° | 19.91 |